Acidities, computed (isolated molecules, 298.15 K, from a machine-learned potential, ±2 kJ/mol)

N#CC1COC([N+](=O)[O-])C1:

ion formed: atom; deprotonation enthalpy (kJ/mol)
- N#CC1CO[C-]([N+](=O)[O-])C1: C; 1476.7
- N#C[C-]1COC([N+](=O)[O-])C1: C; 1479.5

NC(=O)C1CC(Br)CO1:

- [NH-]C(=O)C1CC(Br)CO1: N; 1476.4
- NC(=O)[C-]1CC(Br)CO1: C; 1549.6

NC(=O)C1CC(C(=O)O)CO1:

- NC(=O)C1CC(C(=O)[O-])CO1: O; 1379.8
- [NH-]C(=O)C1CC(C(=O)O)CO1: N; 1487.2
- NC(=O)C1C[C-](C(=O)O)CO1: C; 1497.6
- NC(=O)[C-]1CC(C(=O)O)CO1: C; 1514.5